**Geometry, calculated (gas phase, Å, at the energy minimum)**

**O=C(O[C@@H]1CNOC1)[C@@H]1C[C@H]2CCCN[C@@H]2C1, C12H20N2O3**

37
O=C(O[C@@H]1CNOC1)[C@@H]1C[C@H]2CCCN[C@@H]2C1
O -1.850 0.066 1.245
C -0.675 -0.082 1.469
O -0.202 -0.994 2.343
C -1.206 -1.798 2.980
C -0.519 -2.605 4.088
N -0.831 -4.011 3.823
O -0.972 -4.056 2.402
C -1.732 -2.898 2.067
C 0.451 0.648 0.792
C -0.003 1.977 0.142
C 0.021 1.693 -1.354
C 0.127 2.854 -2.323
C 0.319 2.295 -3.734
C 1.485 1.314 -3.793
N 1.290 0.227 -2.831
C 1.223 0.771 -1.489
C 0.997 -0.234 -0.372
H -2.000 -1.145 3.331
H 0.556 -2.461 4.011
H -0.851 -2.336 5.088
H -1.767 -4.203 4.179
H -1.585 -2.684 1.012
H -2.795 -3.077 2.263
H 1.234 0.809 1.531
H 0.712 2.765 0.385
H -0.984 2.281 0.499
H -0.860 1.095 -1.613
H 0.988 3.473 -2.050
H -0.757 3.492 -2.279
H 0.495 3.102 -4.446
H -0.590 1.775 -4.043
H 1.562 0.882 -4.790
H 2.417 1.865 -3.594
H 2.056 -0.431 -2.906
H 2.124 1.368 -1.251
H 1.885 -0.791 -0.081
H 0.240 -0.948 -0.703

Rotational constants (GHz): 1.285, 0.195, 0.184

**O=C(O[C@@H]1CNc2cccc(O)c21)c1nnccc1NO, C13H12N4O4**

33
O=C(O[C@@H]1CNc2cccc(O)c21)c1nnccc1NO
O 0.541 1.619 -0.184
C 0.613 0.728 0.655
O -0.405 -0.005 1.038
C -1.717 0.338 0.482
C -2.735 -0.348 1.391
N -2.956 -1.648 0.756
C -2.722 -1.480 -0.610
C -3.133 -2.300 -1.650
C -2.787 -1.910 -2.943
C -2.056 -0.757 -3.196
C -1.638 0.054 -2.137
O -0.951 1.178 -2.435
C -1.976 -0.318 -0.839
C 1.893 0.389 1.330
N 1.837 -0.606 2.217
N 2.916 -1.019 2.851
C 4.081 -0.423 2.562
C 4.229 0.615 1.665
C 3.087 1.080 1.019
N 3.116 2.178 0.195
O 4.387 2.434 -0.356
H -1.797 1.423 0.484
H -2.351 -0.452 2.402
H -3.648 0.253 1.403
H -3.819 -2.107 0.996
H -3.706 -3.197 -1.469
H -3.101 -2.521 -3.778
H -1.799 -0.465 -4.203
H -0.513 1.504 -1.633
H 4.934 -0.816 3.097
H 5.192 1.055 1.466
H 2.396 2.197 -0.514
H 4.583 3.328 -0.064

Rotational constants (GHz): 0.595, 0.186, 0.159

**O=C(O[C@@H]1CNc2ncccc21)c1ccccc1, C14H12N2O2**

30
O=C(O[C@@H]1CNc2ncccc21)c1ccccc1
O 1.450 -1.454 -0.400
C 1.249 -0.342 0.027
O 0.483 0.564 -0.602
C -0.120 0.103 -1.835
C -0.674 1.338 -2.552
N -2.060 1.426 -2.096
C -2.468 0.154 -1.737
N -3.734 -0.189 -1.570
C -3.924 -1.463 -1.184
C -2.908 -2.383 -0.968
C -1.579 -1.991 -1.162
C -1.362 -0.692 -1.562
C 1.825 0.185 1.291
C 1.459 1.428 1.807
C 2.028 1.875 2.993
C 2.963 1.089 3.658
C 3.326 -0.153 3.143
C 2.755 -0.607 1.962
H 0.639 -0.424 -2.406
H -0.618 1.175 -3.632
H -0.106 2.228 -2.292
H -2.713 1.969 -2.635
H -4.956 -1.755 -1.045
H -3.153 -3.388 -0.659
H -0.755 -2.672 -1.006
H 0.732 2.030 1.283
H 1.743 2.836 3.396
H 3.408 1.442 4.577
H 4.052 -0.763 3.661
H 3.019 -1.567 1.544

Rotational constants (GHz): 0.931, 0.230, 0.217

**O=C(O[C@@H]1CNc2snnc2C1)c1ccn[nH]1, C9H9N5O2S**

26
O=C(O[C@@H]1CNc2snnc2C1)c1ccn[nH]1
O 0.319 -1.863 -1.751
C 0.758 -1.246 -0.808
O 0.012 -0.615 0.106
C -1.413 -0.686 -0.088
C -1.840 0.260 -1.204
N -1.423 1.620 -0.894
C -1.703 2.037 0.384
S -1.697 3.619 1.003
N -2.048 3.074 2.589
N -2.151 1.798 2.619
C -1.974 1.176 1.425
C -2.040 -0.307 1.246
C 2.187 -1.111 -0.528
C 2.914 -0.460 0.449
C 4.251 -0.745 0.129
N 4.347 -1.512 -0.960
N 3.086 -1.717 -1.337
H -1.675 -1.703 -0.373
H -2.929 0.177 -1.303
H -1.381 -0.043 -2.141
H -1.555 2.295 -1.627
H -3.074 -0.653 1.262
H -1.512 -0.815 2.052
H 2.523 0.127 1.259
H 5.146 -0.432 0.636
H 2.873 -2.276 -2.145

Rotational constants (GHz): 0.872, 0.235, 0.212

**O=C(O[C@@H]1CO[C@@H]2CCC[C@H]2C1)n1cnnc1, C11H15N3O3**

32
O=C(O[C@@H]1CO[C@@H]2CCC[C@H]2C1)n1cnnc1
O 2.563 -1.925 0.948
C 2.215 -1.433 -0.088
O 0.974 -1.225 -0.506
C -0.071 -1.594 0.435
C -1.321 -1.818 -0.398
O -1.826 -0.637 -0.988
C -2.098 0.320 0.016
C -2.634 1.634 -0.511
C -2.333 2.627 0.641
C -1.352 1.897 1.600
C -0.844 0.727 0.771
C -0.245 -0.481 1.463
N 3.122 -0.982 -1.058
C 2.887 -0.386 -2.276
N 4.007 -0.101 -2.864
N 5.040 -0.514 -2.020
C 4.492 -1.029 -0.964
H 0.225 -2.528 0.911
H -2.078 -2.266 0.259
H -1.109 -2.509 -1.210
H -2.811 -0.115 0.736
H -2.077 1.894 -1.411
H -3.689 1.589 -0.771
H -1.889 3.540 0.251
H -3.243 2.914 1.164
H -0.555 2.546 1.957
H -1.885 1.522 2.476
H -0.138 1.099 0.021
H -0.931 -0.843 2.235
H 0.708 -0.273 1.948
H 1.899 -0.202 -2.655
H 4.998 -1.444 -0.112

Rotational constants (GHz): 0.923, 0.256, 0.242

**O=C(O[C@@H]1CO[C@H]2CCC[C@@H]2C1)n1cnnc1, C11H15N3O3**

32
O=C(O[C@@H]1CO[C@H]2CCC[C@@H]2C1)n1cnnc1
O -2.016 -1.391 -1.937
C -1.639 -2.051 -1.011
O -0.577 -1.833 -0.244
C 0.176 -0.632 -0.548
C 1.564 -0.887 0.032
O 2.407 0.234 -0.135
C 1.838 1.357 0.510
C 2.655 2.626 0.383
C 1.617 3.742 0.670
C 0.220 3.066 0.607
C 0.495 1.740 -0.087
C -0.486 0.592 0.064
N -2.302 -3.210 -0.584
C -3.447 -3.733 -1.137
N -3.817 -4.798 -0.497
N -2.895 -5.009 0.529
C -2.013 -4.061 0.458
H 0.235 -0.531 -1.631
H 2.036 -1.724 -0.477
H 1.461 -1.135 1.096
H 1.686 1.113 1.573
H 3.507 2.652 1.058
H 3.031 2.691 -0.638
H 1.784 4.196 1.644
H 1.698 4.537 -0.069
H -0.158 2.879 1.614
H -0.519 3.674 0.089
H 0.669 1.925 -1.153
H -1.441 0.788 -0.423
H -0.671 0.400 1.125
H -3.934 -3.287 -1.984
H -1.164 -3.929 1.102

Rotational constants (GHz): 1.525, 0.194, 0.185